Dissociation curves, calculated (gas phase, molecules kept rigid in the shapes that they have in contact, zero with the same shapes far apart, ±0.4 kJ/mol):

S[C@@H]1COCO1 and c1ccncc1 (pyridine), S···N

| distance (Å) | energy (kJ/mol) |
| --- | --- |
| 3.06 | -18 |
| 3.26 | -27 |
| 3.46 | -29 |
| 3.66 | -28 |
| 3.86 | -25 |
| 4.16 | -20 |
| 4.46 | -16 |
| 4.96 | -11 |
| 5.46 | -7 |
| 6.46 | -3 |
| 7.46 | -2 |
| 9.46 | -1 |

NC/C=C/Br and N (ammonia), H···N

| distance (Å) | energy (kJ/mol) |
| --- | --- |
| 1.87 | -11 |
| 2.07 | -19 |
| 2.27 | -21 |
| 2.47 | -20 |
| 2.67 | -18 |
| 2.97 | -14 |
| 3.27 | -11 |
| 3.77 | -7 |
| 4.27 | -5 |
| 5.27 | -2 |
| 6.27 | -1 |
| 8.27 | 0 |

CC(=O)O (acetic acid) and CCl (chloromethane), H···Cl

| distance (Å) | energy (kJ/mol) |
| --- | --- |
| 1.92 | -7 |
| 2.12 | -23 |
| 2.32 | -26 |
| 2.52 | -24 |
| 2.72 | -21 |
| 3.02 | -16 |
| 3.32 | -12 |
| 3.82 | -7 |
| 4.32 | -4 |
| 5.32 | -2 |
| 6.32 | -1 |
| 8.32 | 0 |

O=C=NCO and CC(C)=O (acetone), C···O

| distance (Å) | energy (kJ/mol) |
| --- | --- |
| 2.55 | -16 |
| 2.75 | -25 |
| 2.95 | -27 |
| 3.15 | -26 |
| 3.35 | -23 |
| 3.65 | -19 |
| 3.95 | -15 |
| 4.45 | -10 |
| 4.95 | -7 |
| 5.95 | -3 |
| 6.95 | -2 |
| 8.95 | -1 |